Bonds broken and formed, calculated (gas phase, 298.15 K, bond dissociation enthalpies in kJ/mol, ±2 kJ/mol):

C=CCC=NCC(N)=O + BrBr (bromine) → NC(=O)CN=CBr + C=CCBr
Broken: C-C in C=CCC=NCC(N)=O 321.4, Br-Br in BrBr (bromine) 192.5
Formed: C-Br in NC(=O)CN=CBr 306.5, C-Br in C=CCBr 234.9
ΔH = 513.9 - 541.4 = -27.5 kJ/mol